Computed bond dissociation enthalpies (gas phase, 298.15 K, ±0.5 kcal/mol):

C#CCCC(C=O)C(=O)O:

bond	radicals formed	bond dissociation enthalpy (kcal/mol)
C-C	[C]#C + [CH2]CC(C=O)C(=O)O	126.2
C-C	C#C[CH2] + [CH2]C(C=O)C(=O)O	80.3
C-C	C#CC[CH2] + O=C[CH]C(=O)O	81.6
C-C	C#CCC[CH]C(=O)O + formyl radical ([CH]=O)	75.4
C-C	C#CCC[CH]C=O + O=[C]O	81.4
C-O	C#CCCC([C]=O)C=O + hydroxyl radical ([OH])	108.9
C-H	[C]#CCCC(C=O)C(=O)O + hydrogen atom ([H])	132.9
C-H	C#C[CH]CC(C=O)C(=O)O + hydrogen atom ([H])	89.9
C-H	C#CC[CH]C(C=O)C(=O)O + hydrogen atom ([H])	100.8
C-H	C#CCC[C](C=O)C(=O)O + hydrogen atom ([H])	85.8
C-H	C#CCCC([C]=O)C(=O)O + hydrogen atom ([H])	90.9
O-H	C#CCCC(C=O)C([O])=O + hydrogen atom ([H])	110.6

C=C(C)C(C=O)CC(F)F:

bond	radicals formed	bond dissociation enthalpy (kcal/mol)
C-C	C=[C]C(C=O)CC(F)F + methyl radical ([CH3])	100.7
C-C	C=[C]C + O=C[CH]CC(F)F	89.2
C-C	C=C(C)[CH]CC(F)F + formyl radical ([CH]=O)	69.9
C-C	C=C(C)[CH]C=O + [CH2]C(F)F	73.3
C-C	[CH2]C(C=O)C(=C)C + F[CH]F	96.2
C-F	C=C(C)C(C=O)C[CH]F + fluorine atom ([F])	121.4
C-H	[CH]=C(C)C(C=O)CC(F)F + hydrogen atom ([H])	112.3
C-H	[CH2]C(=C)C(C=O)CC(F)F + hydrogen atom ([H])	88.5
C-H	C=C(C)[C](C=O)CC(F)F + hydrogen atom ([H])	81.0
C-H	C=C(C)C([C]=O)CC(F)F + hydrogen atom ([H])	90.7
C-H	C=C(C)C([CH]C(F)F)C=O + hydrogen atom ([H])	102.1
C-H	C=C(C)C(C=O)C[C](F)F + hydrogen atom ([H])	101.5